Proton affinities (computed, isolated molecules, 298.15 K, ±0.5 kcal/mol)

C=CCNC(=O)OCC(N)=O

ion formed: atom; proton affinity (kcal/mol)
C=CCNC(=O)OCC(N)=[OH+]: O; 218.9
C=CCNC(=[OH+])OCC(N)=O: O; 218.7

COC(O)(S)C[N+](=O)[O-]

C[OH+]C(O)(S)C[N+](=O)[O-]: O; 190.1

CSCC(C)[N+](=O)[O-]

C[SH+]CC(C)[N+](=O)[O-]: S; 196.2

FC(F)(F)C1CCN(Br)C1

FC(F)(F)C1CC[NH+](Br)C1: N; 207.9